**Computed bonds broken and formed (isolated molecules, 298.15 K, bond dissociation enthalpies in kJ/mol, ±2 kJ/mol)**

CON1CCN(F)CC1 + F (hydrogen fluoride) -> FN1CCN(F)CC1 + CO (methanol): ΔH 65.5 kJ/mol
  broken: N-O in CON1CCN(F)CC1 229.6, F-H in F (hydrogen fluoride) 570.3
  formed: N-F in FN1CCN(F)CC1 296.3, O-H in CO (methanol) 438.1